Bond lengths and angles, computed (isolated molecules, atoms numbered as in the SMILES, hydrogens last):

**O=C(NCC(=O)[C@@]1(C(=O)O)CCC[C@H](B(O)O)O1)c1cccnc1**

| bond | length (Å) |
| --- | --- |
| O1=C2 | 1.220 |
| C2-N3 | 1.366 |
| N3-C4 | 1.441 |
| C4-C5 | 1.529 |
| C5=O6 | 1.204 |
| C5-C7 | 1.541 |
| C7-C8 | 1.529 |
| C8=O9 | 1.198 |
| C8-O10 | 1.340 |
| C7-C11 | 1.526 |
| C11-C12 | 1.524 |
| C12-C13 | 1.522 |
| C13-C14 | 1.523 |
| C14-B15 | 1.586 |
| B15-O16 | 1.354 |
| B15-O17 | 1.359 |
| C14-O18 | 1.440 |
| C2-C19 | 1.490 |
| C19:C20 | 1.392 |
| C20:C21 | 1.384 |
| C21:C22 | 1.392 |
| C22:N23 | 1.335 |
| N23:C24 | 1.334 |
| O18-C7 | 1.411 |
| C24:C19 | 1.393 |

| angle | value (degrees) |
| --- | --- |
| O1-C2-N3 | 121.5 |
| O1-C2-C19 | 122.0 |
| N3-C2-C19 | 116.5 |
| C2-N3-C4 | 116.8 |
| N3-C4-C5 | 111.3 |
| C4-C5-O6 | 121.9 |
| C4-C5-C7 | 115.3 |
| O6-C5-C7 | 122.8 |
| C5-C7-C8 | 105.8 |
| C5-C7-C11 | 112.5 |
| C5-C7-O18 | 108.6 |
| C8-C7-C11 | 111.1 |
| C8-C7-O18 | 105.4 |
| C11-C7-O18 | 112.9 |

**O=C(NC[C@@H](Cc1cnsc1)NO)[C@H]1CSCO1**

| bond | length (Å) |
| --- | --- |
| O1=C2 | 1.224 |
| C2-N3 | 1.341 |
| N3-C4 | 1.448 |
| C4-C5 | 1.531 |
| C5-C6 | 1.533 |
| C6-C7 | 1.502 |
| C7:C8 | 1.422 |
| C8:N9 | 1.319 |
| N9:S10 | 1.645 |
| S10:C11 | 1.696 |
| C5-N12 | 1.460 |
| N12-O13 | 1.440 |
| C2-C14 | 1.529 |
| C14-C15 | 1.521 |
| C15-S16 | 1.805 |
| S16-C17 | 1.804 |
| C17-O18 | 1.422 |
| C11:C7 | 1.374 |
| O18-C14 | 1.427 |

| angle | value (degrees) |
| --- | --- |
| O1-C2-N3 | 125.2 |
| O1-C2-C14 | 119.7 |
| N3-C2-C14 | 115.1 |
| C2-N3-C4 | 123.8 |
| N3-C4-C5 | 111.7 |
| C4-C5-C6 | 112.8 |
| C4-C5-N12 | 112.7 |
| C6-C5-N12 | 108.3 |
| C5-C6-C7 | 113.7 |
| C6-C7-C8 | 124.5 |
| C6-C7-C11 | 126.3 |
| C8-C7-C11 | 109.2 |
| C7-C8-N9 | 117.2 |
| C8-N9-S10 | 108.6 |

**O=C(NCC(F)(F)F)c1ncon1**

| bond | length (Å) |
| --- | --- |
| O1=C2 | 1.210 |
| C2-N3 | 1.359 |
| N3-C4 | 1.434 |
| C4-C5 | 1.512 |
| C5-F6 | 1.341 |
| C5-F7 | 1.330 |
| C5-F8 | 1.335 |
| C2-C9 | 1.495 |
| C9:N10 | 1.379 |
| N10:C11 | 1.291 |
| C11:O12 | 1.331 |
| O12:N13 | 1.395 |
| N13:C9 | 1.303 |

| angle | value (degrees) |
| --- | --- |
| O1-C2-N3 | 125.1 |
| O1-C2-C9 | 122.9 |
| N3-C2-C9 | 112.0 |
| C2-N3-C4 | 120.9 |
| N3-C4-C5 | 111.6 |
| C4-C5-F6 | 111.0 |
| C4-C5-F7 | 112.2 |
| C4-C5-F8 | 110.3 |
| F6-C5-F7 | 107.4 |
| F6-C5-F8 | 107.6 |
| F7-C5-F8 | 108.1 |
| C2-C9-N10 | 122.6 |
| C2-C9-N13 | 122.4 |
| N10-C9-N13 | 115.0 |